Bond dissociation enthalpies, calculated (gas phase, 298.15 K, some bonds left out, ±2 kJ/mol)

C=CN1C=CCC1

bond: radicals formed, bond dissociation enthalpy (kJ/mol)
C-H: C=CN1C=[C]CC1 + hydrogen atom ([H]), 492.3
C-H: [CH]=CN1C=CCC1 + hydrogen atom ([H]), 473.8
C-H: C=[C]N1C=CCC1 + hydrogen atom ([H]), 448.4
C-H: C=CN1[CH]CC=C1 + hydrogen atom ([H]), 372.5
C-N: vinyl radical ([CH]=C) + C1=C[N]CC1, 346.2
C-H: C=CN1C=C[CH]C1 + hydrogen atom ([H]), 333.5

CC(C)(C)NCOC(=O)c1cc(Br)cc(F)n1

C-F: CC(C)(C)NCOC(=O)c1cc(Br)c[c]n1 + fluorine atom ([F]), 520.0
C-H: CC(C)(C)NCOC(=O)c1[c]c(Br)cc(F)n1 + hydrogen atom ([H]), 486.2
C-H: CC(C)(C)NCOC(=O)c1cc(Br)[c]c(F)n1 + hydrogen atom ([H]), 481.7
C-O: CC(C)(C)NC[O] + O=[C]c1cc(Br)cc(F)n1, 426.2
C-H: [CH2]C(C)(C)NCOC(=O)c1cc(Br)cc(F)n1 + hydrogen atom ([H]), 421.5
N-H: CC(C)(C)[N]COC(=O)c1cc(Br)cc(F)n1 + hydrogen atom ([H]), 419.1
C-C: CC(C)(C)NCO[C]=O + Fc1cc(Br)c[c]n1, 412.0
C-H: CC(C)(C)N[CH]OC(=O)c1cc(Br)cc(F)n1 + hydrogen atom ([H]), 399.0
C-O: [CH2]NC(C)(C)C + [O]C(=O)c1cc(Br)cc(F)n1, 368.0
C-N: CC(C)(C)[NH] + [CH2]OC(=O)c1cc(Br)cc(F)n1, 364.9
C-N: tert-butyl radical (C[C](C)C) + [NH]COC(=O)c1cc(Br)cc(F)n1, 355.2
C-C: methyl radical ([CH3]) + C[C](C)NCOC(=O)c1cc(Br)cc(F)n1, 340.1
C-Br: CC(C)(C)NCOC(=O)c1c[c]cc(F)n1 + bromine atom ([Br]), 334.1

FCC1C=CCC1

C-H: FCC1[C]=CCC1 + hydrogen atom ([H]), 477.5
C-H: FCC1C=[C]CC1 + hydrogen atom ([H]), 475.9
C-F: fluorine atom ([F]) + [CH2]C1C=CCC1, 474.7
C-H: F[CH]C1C=CCC1 + hydrogen atom ([H]), 417.4
C-H: FCC1[CH]CC=C1 + hydrogen atom ([H]), 406.9
C-H: FCC1C=C[CH]C1 + hydrogen atom ([H]), 352.9
C-H: FC[C]1C=CCC1 + hydrogen atom ([H]), 349.9
C-C: [CH2]F + [CH]1C=CCC1, 319.8

O=Cc1c[nH]c(C2CC2)n1

C-H: O=Cc1[c][nH]c(C2CC2)n1 + hydrogen atom ([H]), 508.6
C-C: O=Cc1c[nH][c]n1 + [CH]1CC1, 503.6
C-H: O=Cc1c[nH]c(C2[CH]C2)n1 + hydrogen atom ([H]), 456.0
C-C: formyl radical ([CH]=O) + [c]1c[nH]c(C2CC2)n1, 441.4
C-H: O=Cc1c[nH]c([C]2CC2)n1 + hydrogen atom ([H]), 420.2
N-H: O=CC1=C[N]C(C2CC2)=N1 + hydrogen atom ([H]), 385.9
C-H: O=[C]c1c[nH]c(C2CC2)n1 + hydrogen atom ([H]), 385.4

CC(=O)OCC(=O)Nc1cccc(O)c1

C-H: CC(=O)OCC(=O)Nc1cc[c]c(O)c1 + hydrogen atom ([H]), 480.3
C-H: CC(=O)OCC(=O)Nc1[c]ccc(O)c1 + hydrogen atom ([H]), 477.6
C-H: CC(=O)OCC(=O)Nc1[c]c(O)ccc1 + hydrogen atom ([H]), 475.7
C-H: CC(=O)OCC(=O)Nc1c[c]cc(O)c1 + hydrogen atom ([H]), 472.3
C-N: CC(=O)OCC([NH])=O + Oc1c[c]ccc1, 469.8
C-O: CC(=O)OCC(=O)Nc1c[c]ccc1 + hydroxyl radical ([OH]), 469.4
C-H: [CH2]C(=O)OCC(=O)Nc1cccc(O)c1 + hydrogen atom ([H]), 412.5
C-O: acetyl radical (C[C]=O) + [O]CC(=O)Nc1cccc(O)c1, 409.2
N-H: CC(=O)OCC(=O)[N]c1cccc(O)c1 + hydrogen atom ([H]), 403.6
C-C: methyl radical ([CH3]) + O=[C]OCC(=O)Nc1cccc(O)c1, 398.4
C-H: CC(=O)O[CH]C(=O)Nc1cccc(O)c1 + hydrogen atom ([H]), 386.2
O-H: CC(=O)OCC(=O)Nc1cccc([O])c1 + hydrogen atom ([H]), 370.4
C-C: [CH2]OC(C)=O + O=[C]Nc1cccc(O)c1, 361.1
C-N: CC(=O)OC[C]=O + [NH]c1cccc(O)c1, 357.5
C-O: CC([O])=O + [CH2]C(=O)Nc1cccc(O)c1, 351.1

CSC1=CC(=O)C=CC1=O

C-H: CSC1=[C]C(=O)C=CC1=O + hydrogen atom ([H]), 475.5
C-H: CSC1=CC(=O)[C]=CC1=O + hydrogen atom ([H]), 473.8
C-H: CSC1=CC(=O)C=[C]C1=O + hydrogen atom ([H]), 471.9
C-H: [CH2]SC1=CC(=O)C=CC1=O + hydrogen atom ([H]), 398.2
C-S: C[S] + O=C1[C]=CC(=O)C=C1, 362.4
C-S: methyl radical ([CH3]) + O=C1C=CC(=O)C([S])=C1, 298.5

Cc1ccc(N)nc1

C-H: Cc1c[c]c(N)nc1 + hydrogen atom ([H]), 471.1
C-H: Cc1[c]cc(N)nc1 + hydrogen atom ([H]), 467.7
C-H: Cc1[c]nc(N)cc1 + hydrogen atom ([H]), 449.0
C-C: methyl radical ([CH3]) + Nc1cc[c]cn1, 437.8
C-N: Cc1cc[c]nc1 + amino radical ([NH2]), 437.3
N-H: Cc1ccc([NH])nc1 + hydrogen atom ([H]), 392.2
C-H: [CH2]c1ccc(N)nc1 + hydrogen atom ([H]), 372.5

CC(CS)C(N)=O

N-H: CC(CS)C([NH])=O + hydrogen atom ([H]), 470.8
C-H: [CH2]C(CS)C(N)=O + hydrogen atom ([H]), 425.6
C-N: CC([C]=O)CS + amino radical ([NH2]), 417.5
C-H: CC([CH]S)C(N)=O + hydrogen atom ([H]), 396.7
C-H: C[C](CS)C(N)=O + hydrogen atom ([H]), 381.5
S-H: CC(C[S])C(N)=O + hydrogen atom ([H]), 367.5
C-C: C[CH]CS + N[C]=O, 358.5
C-C: methyl radical ([CH3]) + NC(=O)[CH]CS, 348.0
C-C: C[CH]C(N)=O + [CH2]S, 325.3
C-S: [CH2]C(C)C(N)=O + sulfanyl radical ([SH]), 320.7